# Computed enthalpies of isomers of C7H10F3NOS (gas phase, 298.15 K, ±0.2 kcal/mol)

| isomer | relative enthalpy (kcal/mol) |
| --- | --- |
| C=C[C@H](CN)S/C=C/OC(F)(F)F | 0.4 |
| C=C[C@H](CN)S/C=C\OC(F)(F)F | 0.0 |